## Bond strengths, computed (isolated molecules, 298.15 K, some bonds left out, machine-learned potential, ±0.02 eV)

### NCC1CCN(CO)CC1

bond	radicals formed	bond dissociation enthalpy (eV)
C-C	[CH2]N + OCN1CC[CH]CC1	3.551
C-N	NCC1CC[N]CC1 + [CH2]O	3.582
C-N	[NH2] + [CH2]C1CCN(CO)CC1	3.727
C-O	[CH2]N1CCC(CN)CC1 + [OH]	3.922
C-H	NCC1C[CH]N(CO)CC1 + [H]	3.973
C-H	N[CH]C1CCN(CO)CC1 + [H]	4.001
C-H	NCC1CCN([CH]O)CC1 + [H]	4.078
C-H	NC[C]1CCN(CO)CC1 + [H]	4.235
N-H	[NH]CC1CCN(CO)CC1 + [H]	4.300
C-H	NCC1[CH]CN(CO)CC1 + [H]	4.361
O-H	NCC1CCN(C[O])CC1 + [H]	4.544

### NCC1CCN(Cc2ccccc2)CC1

bond	radicals formed	bond dissociation enthalpy (eV)
C-N	NCC1CC[N]CC1 + [CH2]c1ccccc1	3.032
C-C	[CH2]N + [CH]1CCN(Cc2ccccc2)CC1	3.551
C-H	NCC1CCN([CH]c2ccccc2)CC1 + [H]	3.692
C-N	[NH2] + [CH2]C1CCN(Cc2ccccc2)CC1	3.714
C-H	N[CH]C1CCN(Cc2ccccc2)CC1 + [H]	4.031
C-C	[CH2]N1CCC(CN)CC1 + [c]1ccccc1	4.138
C-H	NC[C]1CCN(Cc2ccccc2)CC1 + [H]	4.235
N-H	[NH]CC1CCN(Cc2ccccc2)CC1 + [H]	4.297
C-H	NCC1[CH]CN(Cc2ccccc2)CC1 + [H]	4.352
C-H	NCC1CCN(Cc2c[c]ccc2)CC1 + [H]	4.876
C-H	NCC1CCN(Cc2[c]cccc2)CC1 + [H]	4.881
C-H	NCC1CCN(Cc2cc[c]cc2)CC1 + [H]	4.888

### NCC1CCN(Cl)CC1

bond	radicals formed	bond dissociation enthalpy (eV)
Cl-N	NCC1CC[N]CC1 + [Cl]	2.590
C-C	[CH2]N + ClN1CC[CH]CC1	3.561
C-N	[NH2] + [CH2]C1CCN(Cl)CC1	3.726
C-H	N[CH]C1CCN(Cl)CC1 + [H]	4.046
C-H	NC[C]1CCN(Cl)CC1 + [H]	4.244
N-H	[NH]CC1CCN(Cl)CC1 + [H]	4.307
C-H	NCC1[CH]CN(Cl)CC1 + [H]	4.348